## Conformers of O[C@@H]1CC[C@@H](Cc2ccccc2)[C@@H](O)C1, computed (isolated molecules, atoms numbered as in the SMILES, hydrogens last, ±0.1 kcal/mol)

conformer,shape,energy above the lowest (kcal/mol)
1,H16-O1-C2-C3 -59°; C4-C5-C6-C7 -176°; C5-C6-C7-C8 76°; C5-C13-O14-H31 -180°; O1 on C2 equatorial; C6 on C5 equatorial; O14 on C13 axial,0.00
2,H16-O1-C2-C3 -178°; C4-C5-C6-C7 176°; C5-C6-C7-C8 65°; C5-C13-O14-H31 -80°; O1 on C2 equatorial; C6 on C5 equatorial; O14 on C13 axial,0.28
3,H16-O1-C2-C3 -177°; C4-C5-C6-C7 -66°; C5-C6-C7-C8 -75°; C5-C13-O14-H31 -177°; O1 on C2 equatorial; C6 on C5 equatorial; O14 on C13 axial,1.18
4,H16-O1-C2-C3 60°; C4-C5-C6-C7 -67°; C5-C6-C7-C8 103°; C5-C13-O14-H31 -66°; O1 on C2 equatorial; C6 on C5 equatorial; O14 on C13 axial,1.33
5,H16-O1-C2-C3 -63°; C4-C5-C6-C7 68°; C5-C6-C7-C8 100°; C5-C13-O14-H31 -60°; O1 on C2 equatorial; C6 on C5 equatorial; O14 on C13 axial,1.52